Relaxed molecules, calculated positions (Å). Atoms in the order of the SMILES, hydrogens last

C#C[C@H]1CC[C@@H](CN)C1

C1: at (0.247, -2.214, -1.930)
C2: at (0.074, -1.899, -0.778)
C3: at (-0.133, -1.496, 0.615)
C4: at (1.157, -0.917, 1.219)
C5: at (1.194, 0.497, 0.648)
C6: at (-0.266, 0.978, 0.697)
C7: at (-0.643, 1.941, -0.432)
N8: at (-0.562, 1.430, -1.794)
C9: at (-1.121, -0.314, 0.729)
H10: at (0.398, -2.502, -2.941)
H11: at (-0.487, -2.364, 1.170)
H12: at (1.045, -0.882, 2.305)
H13: at (2.036, -1.512, 0.982)
H14: at (1.866, 1.160, 1.192)
H15: at (1.542, 0.450, -0.386)
H16: at (-0.420, 1.515, 1.635)
H17: at (-0.004, 2.824, -0.371)
H18: at (-1.665, 2.289, -0.270)
H19: at (-1.121, 0.593, -1.894)
H20: at (0.385, 1.154, -2.015)
H21: at (-1.652, -0.391, 1.678)
H22: at (-1.871, -0.343, -0.061)

Bonds of each atom but hydrogen, with their lengths:
C1: C2 1.207, H10 1.062
C2: C1 1.207, C3 1.465
C3: C2 1.465, C4 1.538, C9 1.545, H11 1.089
C4: C3 1.538, C5 1.525, H12 1.092, H13 1.088
C5: C4 1.525, C6 1.538, H14 1.090, H15 1.092
C6: C5 1.538, C7 1.531, C9 1.550, H16 1.092
C7: C6 1.531, N8 1.457, H17 1.092, H18 1.092
N8: C7 1.457, H19 1.011, H20 1.011
C9: C3 1.545, C6 1.550, H21 1.090, H22 1.090

Angles: C1–C2–C3 179°, C2–C3–C4 111°, C2–C3–C9 112°, C4–C3–C9 103°, C3–C4–C5 103°, C4–C5–C6 105°, C5–C6–C7 114°, C5–C6–C9 105°, C7–C6–C9 114°, C6–C7–N8 117°, C3–C9–C6 106°

C=C[C@H](F)C[C@@H](C=C)C(N)=O

C1: at (-2.925, -2.459, -0.006)
C2: at (-2.094, -1.856, 0.839)
C3: at (-0.763, -1.322, 0.432)
F4: at (0.218, -1.907, 1.248)
C5: at (-0.668, 0.179, 0.594)
C6: at (0.718, 0.717, 0.246)
C7: at (1.064, 0.497, -1.197)
C8: at (2.090, -0.242, -1.617)
C9: at (0.811, 2.196, 0.634)
N10: at (1.896, 2.842, 0.139)
O11: at (0.001, 2.741, 1.357)
H12: at (-3.900, -2.804, 0.309)
H13: at (-2.651, -2.620, -1.040)
H14: at (-2.370, -1.701, 1.876)
H15: at (-0.531, -1.624, -0.590)
H16: at (-1.421, 0.646, -0.044)
H17: at (-0.909, 0.452, 1.620)
H18: at (1.457, 0.195, 0.860)
H19: at (0.414, 0.975, -1.924)
H20: at (2.743, -0.740, -0.913)
H21: at (2.293, -0.378, -2.670)
H22: at (2.013, 3.814, 0.358)
H23: at (2.511, 2.399, -0.517)

Bonds of each atom but hydrogen, with their lengths:
C1: C2 1.330, H12 1.081, H13 1.082
C2: C1 1.330, C3 1.491, H14 1.084
C3: C2 1.491, F4 1.404, C5 1.513, H15 1.091
F4: C3 1.404
C5: C3 1.513, C6 1.527, H16 1.092, H17 1.089
C6: C5 1.527, C7 1.500, C9 1.532, H18 1.093
C7: C6 1.500, C8 1.332, H19 1.086
C8: C7 1.332, H20 1.082, H21 1.081
C9: C6 1.532, N10 1.356, O11 1.215
N10: C9 1.356, H22 1.003, H23 1.002
O11: C9 1.215

Angles: C1–C2–C3 123°, C2–C3–F4 108°, C2–C3–C5 112°, F4–C3–C5 108°, C3–C5–C6 112°, C5–C6–C7 112°, C5–C6–C9 110°, C7–C6–C9 112°, C6–C7–C8 124°, C6–C9–N10 115°, C6–C9–O11 123°, N10–C9–O11 122°